Calculated bonds broken and formed (isolated molecules, 298.15 K, bond dissociation enthalpies in kcal/mol, ±0.6 kcal/mol)

CC(=O)NC(CCC(=O)O)C[N+](=O)[O-] + BrBr -> CC(=O)NC(Br)C[N+](=O)[O-] + O=C(O)CCBr; broken C-C in CC(=O)NC(CCC(=O)O)C[N+](=O)[O-] 84.1, Br-Br in BrBr 46.0; formed C-Br in CC(=O)NC(Br)C[N+](=O)[O-] 62.3, C-Br in O=C(O)CCBr 70.2; ΔH 130.1 - 132.5 = -2.4 kcal/mol